Conformers, calculated (gas phase, atoms numbered as in the SMILES, hydrogens last, from a machine-learned potential, ±0.4 kJ/mol)

**C#C[C@H]1CC[C@H](C(C)C)[C@@H]([Si](C)(C)C)[C@H]2CC[C@]2(NO)C1**

conformer: shape | relative energy (kJ/mol)
1: C5-C6-C7-C8 -173°; C6-C10-Si11-C12 48°; C17-C18-N19-O20 -77°; C18-N19-O20-H52 124° | 0.0
2: C5-C6-C7-C8 -58°; C6-C10-Si11-C12 -86°; C17-C18-N19-O20 -64°; C18-N19-O20-H52 -121° | 1.4
3: C5-C6-C7-C8 43°; C6-C10-Si11-C12 172°; C17-C18-N19-O20 -67°; C18-N19-O20-H52 -108° | 1.9
4: C5-C6-C7-C8 169°; C6-C10-Si11-C12 58°; C17-C18-N19-O20 53°; C18-N19-O20-H52 -122° | 5.6
5: C5-C6-C7-C8 -58°; C6-C10-Si11-C12 -78°; C17-C18-N19-O20 44°; C18-N19-O20-H52 -122° | 8.6

**C#C[C@H]1CC[C@H](C(C)C)[C@@H]([Si](C)(C)C)[C@@H]2CC[C@@]2(NO)C1**

1: C5-C6-C7-C8 65°; C6-C10-Si11-C12 -41°; C17-C18-N19-O20 80°; C18-N19-O20-H52 -124° | 0.0
2: C5-C6-C7-C8 77°; C6-C10-Si11-C12 89°; C17-C18-N19-O20 66°; C18-N19-O20-H52 -50° | 3.8
3: C5-C6-C7-C8 -73°; C6-C10-Si11-C12 74°; C17-C18-N19-O20 82°; C18-N19-O20-H52 -126° | 6.9
4: C5-C6-C7-C8 174°; C6-C10-Si11-C12 -33°; C17-C18-N19-O20 83°; C18-N19-O20-H52 -125° | 8.2
5: C5-C6-C7-C8 63°; C6-C10-Si11-C12 -175°; C17-C18-N19-O20 77°; C18-N19-O20-H52 56° | 15.1

**C#C[C@H]1CC[C@H]([C@H](C[C@@H]2C[C@@H](P(C)C)C[C@H](SC)N2)C(=O)OC)C1**

1: C5-C6-C7-C8 56°; C6-C7-C8-C9 -177°; C7-C8-C9-C10 -58°; C10-C11-P12-C13 -65°; C15-C16-S17-C18 -60°; C8 on C9 equatorial; P12 on C11 axial; S17 on C16 equatorial | 0.0
2: C5-C6-C7-C8 -169°; C6-C7-C8-C9 -55°; C7-C8-C9-C10 -75°; C10-C11-P12-C13 -63°; C15-C16-S17-C18 -60°; C8 on C9 equatorial; P12 on C11 axial; S17 on C16 equatorial | 7.8
3: C5-C6-C7-C8 174°; C6-C7-C8-C9 163°; C7-C8-C9-C10 -179°; C10-C11-P12-C13 -161°; C15-C16-S17-C18 169°; C8 on C9 equatorial; P12 on C11 axial; S17 on C16 equatorial; hydrogen bond N19-H···O21 2.23 Å | 14.2
4: C5-C6-C7-C8 -64°; C6-C7-C8-C9 -171°; C7-C8-C9-C10 -56°; C10-C11-P12-C13 -68°; C15-C16-S17-C18 -69°; C8 on C9 equatorial; P12 on C11 axial; S17 on C16 equatorial | 18.9
5: C5-C6-C7-C8 49°; C6-C7-C8-C9 160°; C7-C8-C9-C10 -179°; C10-C11-P12-C13 30°; C15-C16-S17-C18 171°; C8 on C9 equatorial; P12 on C11 axial; S17 on C16 equatorial; hydrogen bond N19-H···O21 2.24 Å | 21.4

**C#C[C@H]1CC[C@H]([C@@H](C[C@H]2C[C@H](P(C)C)C[C@H](SC)N2)C(=O)OC)C1**

1: C5-C6-C7-C8 62°; C6-C7-C8-C9 -161°; C7-C8-C9-C10 169°; C10-C11-P12-C13 70°; C15-C16-S17-C18 172°; C8 on C9 axial; P12 on C11 equatorial; S17 on C16 equatorial | 0.0
2: C5-C6-C7-C8 67°; C6-C7-C8-C9 -162°; C7-C8-C9-C10 178°; C10-C11-P12-C13 -76°; C15-C16-S17-C18 91°; C8 on C9 axial; P12 on C11 equatorial; S17 on C16 equatorial | 2.4
3: C5-C6-C7-C8 62°; C6-C7-C8-C9 -102°; C7-C8-C9-C10 171°; C10-C11-P12-C13 70°; C15-C16-S17-C18 -60°; C8 on C9 axial; P12 on C11 equatorial; S17 on C16 equatorial | 15.0
4: C5-C6-C7-C8 65°; C6-C7-C8-C9 -171°; C7-C8-C9-C10 174°; C10-C11-P12-C13 -83°; C15-C16-S17-C18 -76° | 16.9
5: C5-C6-C7-C8 -176°; C6-C7-C8-C9 -165°; C7-C8-C9-C10 176°; C10-C11-P12-C13 164°; C15-C16-S17-C18 52° | 18.5

**C#C[C@H]1CC[C@H]([C@@H](C[C@H]2C[C@@H](P(C)C)C[C@@H](SC)N2)C(=O)OC)C1**

1: C5-C6-C7-C8 66°; C6-C7-C8-C9 -165°; C7-C8-C9-C10 -176°; C10-C11-P12-C13 -171°; C15-C16-S17-C18 -168°; C8 on C9 equatorial; P12 on C11 equatorial; S17 on C16 equatorial | 0.0
2: C5-C6-C7-C8 -176°; C6-C7-C8-C9 -162°; C7-C8-C9-C10 -176°; C10-C11-P12-C13 180°; C15-C16-S17-C18 -167°; C8 on C9 equatorial; P12 on C11 equatorial; S17 on C16 equatorial | 5.9
3: C5-C6-C7-C8 65°; C6-C7-C8-C9 178°; C7-C8-C9-C10 63°; C10-C11-P12-C13 76°; C15-C16-S17-C18 60°; C8 on C9 equatorial; P12 on C11 equatorial; S17 on C16 equatorial | 9.8
4: C5-C6-C7-C8 -179°; C6-C7-C8-C9 -62°; C7-C8-C9-C10 -46°; C10-C11-P12-C13 -70°; C15-C16-S17-C18 63°; C8 on C9 equatorial; P12 on C11 equatorial; S17 on C16 equatorial | 13.0
5: C5-C6-C7-C8 69°; C6-C7-C8-C9 -70°; C7-C8-C9-C10 -178°; C10-C11-P12-C13 -69°; C15-C16-S17-C18 60°; C8 on C9 equatorial; P12 on C11 equatorial; S17 on C16 equatorial | 16.6

**C#C[C@H]1CC[C@H](C)[C@H](/C=C/[C@@]2(O)CO[C@@H]3CNCC[C@@H]3CN2)C1**

1: C6-C8-C9-C10 106°; C9-C10-C11-O12 -117°; C10-C11-O12-H37 -87°; C2 on C3 axial; C7 on C6 axial; C9 on C8 equatorial; O14 on C15 axial; C21 on C20 equatorial | 0.0
2: C6-C8-C9-C10 -124°; C9-C10-C11-O12 4°; C10-C11-O12-H37 -92°; C2 on C3 axial; C7 on C6 axial; C9 on C8 equatorial; O14 on C15 axial; C21 on C20 equatorial | 0.5
3: C6-C8-C9-C10 108°; C9-C10-C11-O12 2°; C10-C11-O12-H37 -91°; C2 on C3 axial; C7 on C6 axial; C9 on C8 equatorial; O14 on C15 axial; C21 on C20 equatorial | 0.7
4: C6-C8-C9-C10 -122°; C9-C10-C11-O12 143°; C10-C11-O12-H37 -88°; C2 on C3 axial; C7 on C6 axial; C9 on C8 equatorial; O14 on C15 axial; C21 on C20 equatorial | 2.8
5: C6-C8-C9-C10 -124°; C9-C10-C11-O12 26°; C10-C11-O12-H37 56°; C2 on C3 axial; C7 on C6 axial; C9 on C8 equatorial; O14 on C15 axial; C21 on C20 equatorial | 13.7